Conformers, calculated (gas phase, atoms numbered as in the SMILES, hydrogens last, ±0.004 eV)

CC(=O)CCO/C=C\C(=O)O

{"conformer": "1", "shape": "C1-C2-C4-C5 -163°; C2-C4-C5-O6 72°; C4-C5-O6-C7 -109°; C5-O6-C7-C8 176°; C7-C8-C9-O10 -2°", "delta_e_ev": 0.000}
{"conformer": "2", "shape": "C1-C2-C4-C5 -134°; C2-C4-C5-O6 63°; C4-C5-O6-C7 -113°; C5-O6-C7-C8 163°; C7-C8-C9-O10 -9°", "delta_e_ev": 0.018}
{"conformer": "3", "shape": "C1-C2-C4-C5 -179°; C2-C4-C5-O6 -179°; C4-C5-O6-C7 -175°; C5-O6-C7-C8 -177°; C7-C8-C9-O10 1°", "delta_e_ev": 0.031}
{"conformer": "4", "shape": "C1-C2-C4-C5 174°; C2-C4-C5-O6 179°; C4-C5-O6-C7 -80°; C5-O6-C7-C8 159°; C7-C8-C9-O10 -178°", "delta_e_ev": 0.059}

CC(=O)CCO/C=C/C(N)=O

{"conformer": "1", "shape": "C1-C2-C4-C5 -154°; C2-C4-C5-O6 72°; C4-C5-O6-C7 -176°; C5-O6-C7-C8 0°; C7-C8-C9-N10 -178°", "delta_e_ev": 0.000}
{"conformer": "2", "shape": "C1-C2-C4-C5 172°; C2-C4-C5-O6 178°; C4-C5-O6-C7 -80°; C5-O6-C7-C8 -2°; C7-C8-C9-N10 178°", "delta_e_ev": 0.036}
{"conformer": "3", "shape": "C1-C2-C4-C5 39°; C2-C4-C5-O6 59°; C4-C5-O6-C7 -180°; C5-O6-C7-C8 1°; C7-C8-C9-N10 180°", "delta_e_ev": 0.050}
{"conformer": "4", "shape": "C1-C2-C4-C5 179°; C2-C4-C5-O6 177°; C4-C5-O6-C7 77°; C5-O6-C7-C8 -173°; C7-C8-C9-N10 179°", "delta_e_ev": 0.062}
{"conformer": "5", "shape": "C1-C2-C4-C5 -175°; C2-C4-C5-O6 -177°; C4-C5-O6-C7 -77°; C5-O6-C7-C8 171°; C7-C8-C9-N10 -179°", "delta_e_ev": 0.062}

CC(=O)CCO/C=C\C1CCC1

{"conformer": "1", "shape": "C1-C2-C4-C5 -135°; C2-C4-C5-O6 77°; C4-C5-O6-C7 -77°; C5-O6-C7-C8 144°; C7-C8-C9-C10 130°", "delta_e_ev": 0.000}
{"conformer": "2", "shape": "C1-C2-C4-C5 -178°; C2-C4-C5-O6 180°; C4-C5-O6-C7 -178°; C5-O6-C7-C8 -172°; C7-C8-C9-C10 -125°", "delta_e_ev": 0.012}
{"conformer": "3", "shape": "C1-C2-C4-C5 -39°; C2-C4-C5-O6 -57°; C4-C5-O6-C7 179°; C5-O6-C7-C8 -164°; C7-C8-C9-C10 131°", "delta_e_ev": 0.033}
{"conformer": "4", "shape": "C1-C2-C4-C5 143°; C2-C4-C5-O6 -69°; C4-C5-O6-C7 169°; C5-O6-C7-C8 172°; C7-C8-C9-C10 -53°", "delta_e_ev": 0.055}
{"conformer": "5", "shape": "C1-C2-C4-C5 179°; C2-C4-C5-O6 -180°; C4-C5-O6-C7 176°; C5-O6-C7-C8 169°; C7-C8-C9-C10 -168°", "delta_e_ev": 0.061}